# Computed conformers (isolated molecules, atoms numbered as in the SMILES, hydrogens last, machine-learned potential, ±0.4 kJ/mol)

## N#Cc1ccc(C[C@](N)(C#N)[C@H]2CO2)cc1

conformer: shape, ΔE (kJ/mol)
1: C5-C6-C7-C8 -93°; C6-C7-C8-N9 58°; C7-C8-N9-H21 177°; C7-C8-C12-C13 102°, 0.00
2: C5-C6-C7-C8 -84°; C6-C7-C8-N9 -176°; C7-C8-N9-H21 -64°; C7-C8-C12-C13 103°, 1.86
3: C5-C6-C7-C8 -95°; C6-C7-C8-N9 55°; C7-C8-N9-H21 64°; C7-C8-C12-C13 -151°, 4.44
4: C5-C6-C7-C8 95°; C6-C7-C8-N9 -179°; C7-C8-N9-H21 -169°; C7-C8-C12-C13 -141°, 6.38
5: C5-C6-C7-C8 79°; C6-C7-C8-N9 -69°; C7-C8-N9-H21 -68°; C7-C8-C12-C13 98°, 8.13

## N#Cc1ccc(C[C@](N)(C#N)[C@@H]2CO2)cc1

1: C5-C6-C7-C8 -92°; C6-C7-C8-N9 59°; C7-C8-N9-H21 175°; C7-C8-C12-C13 -88°, 0.00
2: C5-C6-C7-C8 -93°; C6-C7-C8-N9 59°; C7-C8-N9-H21 -178°; C7-C8-C12-C13 140°, 0.93
3: C5-C6-C7-C8 96°; C6-C7-C8-N9 -174°; C7-C8-N9-H21 176°; C7-C8-C12-C13 -86°, 3.69
4: C5-C6-C7-C8 -100°; C6-C7-C8-N9 -67°; C7-C8-N9-H21 -69°; C7-C8-C12-C13 -90°, 5.37
5: C5-C6-C7-C8 -86°; C6-C7-C8-N9 -177°; C7-C8-N9-H21 -176°; C7-C8-C12-C13 151°, 8.60

## N#Cc1ccc(C[C@](N)(C#N)CC(=O)O)cc1

1: C5-C6-C7-C8 -84°; C6-C7-C8-N9 -179°; C7-C8-N9-H22 -178°; C7-C8-C12-C13 -68°; C8-C12-C13-O14 71°, 0.00
2: C5-C6-C7-C8 101°; C6-C7-C8-N9 -171°; C7-C8-N9-H22 56°; C7-C8-C12-C13 -63°; C8-C12-C13-O14 -4°; hydrogen bond N9-H···O14 2.28 Å, 0.91
3: C5-C6-C7-C8 -94°; C6-C7-C8-N9 53°; C7-C8-N9-H22 57°; C7-C8-C12-C13 -67°; C8-C12-C13-O14 -6°; hydrogen bond N9-H···O14 2.21 Å, 1.65
4: C5-C6-C7-C8 -95°; C6-C7-C8-N9 58°; C7-C8-N9-H22 -60°; C7-C8-C12-C13 64°; C8-C12-C13-O14 -7°, 1.69
5: C5-C6-C7-C8 -104°; C6-C7-C8-N9 -69°; C7-C8-N9-H22 179°; C7-C8-C12-C13 176°; C8-C12-C13-O14 23°; hydrogen bond N9-H···O14 2.13 Å, 1.77

## N#Cc1ccc(C[C@](N)(C#N)OC(F)(F)F)cc1

1: C5-C6-C7-C8 95°; C6-C7-C8-N9 -56°; C7-C8-N9-H23 59°; C7-C8-O12-C13 161°; C8-O12-C13-F14 38°, 0.00
2: C5-C6-C7-C8 88°; C6-C7-C8-N9 177°; C7-C8-N9-H23 -179°; C7-C8-O12-C13 159°; C8-O12-C13-F14 41°, 1.59
3: C5-C6-C7-C8 93°; C6-C7-C8-N9 -58°; C7-C8-N9-H23 60°; C7-C8-O12-C13 85°; C8-O12-C13-F14 78°, 4.44
4: C5-C6-C7-C8 -86°; C6-C7-C8-N9 -177°; C7-C8-N9-H23 -178°; C7-C8-O12-C13 -90°; C8-O12-C13-F14 -75°, 4.50
5: C5-C6-C7-C8 -95°; C6-C7-C8-N9 58°; C7-C8-N9-H23 -48°; C7-C8-O12-C13 163°; C8-O12-C13-F14 158°, 7.04

## N#Cc1ccc(C[C@](N)(C#N)c2cccs2)cc1

1: C5-C6-C7-C8 90°; C6-C7-C8-N9 -176°; C7-C8-N9-H23 -60°; C7-C8-C12-C13 96°, 0.00
2: C5-C6-C7-C8 -93°; C6-C7-C8-N9 58°; C7-C8-N9-H23 -61°; C7-C8-C12-C13 96°, 1.52
3: C5-C6-C7-C8 -87°; C6-C7-C8-N9 -176°; C7-C8-N9-H23 -62°; C7-C8-C12-C13 -77°, 6.08
4: C5-C6-C7-C8 -94°; C6-C7-C8-N9 57°; C7-C8-N9-H23 -63°; C7-C8-C12-C13 -89°, 6.78

## C#C[C@](C)(O)C#N

1: C2-C3-O5-H12 -53°, 0.00
2: C2-C3-O5-H12 46°, 7.56
3: C2-C3-O5-H12 -179°, 7.74